Tautomeric equilibria, calculated (gas phase, 298.15 K, machine-learned potential, ±0.6 kcal/mol)

| tautomer A | tautomer B | ΔH (A to B) (kcal/mol) | ΔG (A to B) (kcal/mol) |
| --- | --- | --- | --- |
| CC(=O)OCCc1cccc(C2CC2)c1 | C=C(O)OCCc1cccc(C2CC2)c1 | 26.1 | 26.8 |
| CC(=O)OCCc1cccc(C=O)c1 | C=C(O)OCCc1cccc(C=O)c1 | 26.8 | 27.8 |
| CC(=O)OCCc1cccc(Cl)c1 | C=C(O)OCCc1cccc(Cl)c1 | 26.0 | 26.4 |